Calculated conformers (isolated molecules, atoms numbered as in the SMILES, hydrogens last, ±0.4 kJ/mol):

**C=CC[C@H]1CCC=C[C@@H]1SC**

conformer: shape, ΔE (kJ/mol)
1: C1-C2-C3-C4 -118°; C2-C3-C4-C5 69°; C8-C9-S10-C11 -59°, 0.00
2: C1-C2-C3-C4 -113°; C2-C3-C4-C5 -61°; C8-C9-S10-C11 -62°, 1.49
3: C1-C2-C3-C4 -122°; C2-C3-C4-C5 60°; C8-C9-S10-C11 161°, 1.65
4: C1-C2-C3-C4 9°; C2-C3-C4-C5 73°; C8-C9-S10-C11 -61°, 4.21
5: C1-C2-C3-C4 -107°; C2-C3-C4-C5 169°; C8-C9-S10-C11 160°, 4.92

**CC(C)[C@H](O)C(=O)OCS**

1: C1-C2-C4-O5 -59°; C2-C4-O5-H19 -118°; C2-C4-C6-O7 117°; C4-C6-O8-C9 178°; C6-O8-C9-S10 -77°; hydrogen bond O5-H···O7 2.05 Å, 0.00
2: C1-C2-C4-O5 -163°; C2-C4-O5-H19 -115°; C2-C4-C6-O7 110°; C4-C6-O8-C9 177°; C6-O8-C9-S10 -77°; hydrogen bond O5-H···O7 2.05 Å, 4.26
3: C1-C2-C4-O5 178°; C2-C4-O5-H19 -89°; C2-C4-C6-O7 88°; C4-C6-O8-C9 177°; C6-O8-C9-S10 -76°; hydrogen bond O5-H···O7 2.20 Å, 5.82
4: C1-C2-C4-O5 -160°; C2-C4-O5-H19 -121°; C2-C4-C6-O7 115°; C4-C6-O8-C9 -180°; C6-O8-C9-S10 78°; hydrogen bond O5-H···O7 2.03 Å, 6.33
5: C1-C2-C4-O5 -61°; C2-C4-O5-H19 -93°; C2-C4-C6-O7 -67°; C4-C6-O8-C9 -176°; C6-O8-C9-S10 77°, 9.99

**O[C@H]1CCN(C2CC2)C1**

1: H10-O1-C2-C3 -66°; C4-N5-C6-C7 86°, 0.00
2: H10-O1-C2-C3 70°; C4-N5-C6-C7 -155°, 7.33
3: H10-O1-C2-C3 -174°; C4-N5-C6-C7 -154°, 8.74
4: H10-O1-C2-C3 -63°; C4-N5-C6-C7 -154°, 9.36
5: H10-O1-C2-C3 59°; C4-N5-C6-C7 86°, 10.45

**CNCOCCOc1nnc(CNC[C@H](C)C(F)F)s1**

1: C1-N2-C3-O4 -56°; N2-C3-O4-C5 -51°; C3-O4-C5-C6 -71°; O4-C5-C6-O7 170°; C5-C6-O7-C8 -79°, 0.00
2: C1-N2-C3-O4 74°; N2-C3-O4-C5 65°; C3-O4-C5-C6 -176°; O4-C5-C6-O7 71°; C5-C6-O7-C8 -176°, 2.66
3: C1-N2-C3-O4 -64°; N2-C3-O4-C5 176°; C3-O4-C5-C6 -97°; O4-C5-C6-O7 70°; C5-C6-O7-C8 -172°, 6.63
4: C1-N2-C3-O4 76°; N2-C3-O4-C5 66°; C3-O4-C5-C6 79°; O4-C5-C6-O7 59°; C5-C6-O7-C8 -90°, 7.29
5: C1-N2-C3-O4 78°; N2-C3-O4-C5 67°; C3-O4-C5-C6 176°; O4-C5-C6-O7 175°; C5-C6-O7-C8 80°, 9.41

**CC(=O)CCC(=O)C(=O)CC(C)=O**

1: C1-C2-C4-C5 170°; C2-C4-C5-C6 58°; C4-C5-C6-O7 55°; C5-C6-C8-O9 -24°; C6-C8-C10-C11 179°, 0.00
2: C1-C2-C4-C5 -154°; C2-C4-C5-C6 69°; C4-C5-C6-O7 -5°; C5-C6-C8-O9 -19°; C6-C8-C10-C11 -64°, 2.08
3: C1-C2-C4-C5 -171°; C2-C4-C5-C6 -58°; C4-C5-C6-O7 -55°; C5-C6-C8-O9 28°; C6-C8-C10-C11 -70°, 2.84
4: C1-C2-C4-C5 -175°; C2-C4-C5-C6 -178°; C4-C5-C6-O7 3°; C5-C6-C8-O9 -26°; C6-C8-C10-C11 -64°, 3.25

**CC(=O)N(Cc1cnnc(/C=N/O)c1)c1nnon1**

1: C1-C2-N4-C5 -177°; C2-N4-C5-C6 -97°; N4-C5-C6-C7 70°; N9-C10-C11-N12 -180°; C11-N12-O13-H27 -179°, 0.00
2: C1-C2-N4-C5 -179°; C2-N4-C5-C6 -93°; N4-C5-C6-C7 -106°; N9-C10-C11-N12 -179°; C11-N12-O13-H27 -180°, 0.95
3: C1-C2-N4-C5 -177°; C2-N4-C5-C6 -95°; N4-C5-C6-C7 78°; N9-C10-C11-N12 -179°; C11-N12-O13-H27 -180°, 1.01
4: C1-C2-N4-C5 -176°; C2-N4-C5-C6 -99°; N4-C5-C6-C7 66°; N9-C10-C11-N12 179°; C11-N12-O13-H27 180°, 1.01
5: C1-C2-N4-C5 -178°; C2-N4-C5-C6 -100°; N4-C5-C6-C7 -139°; N9-C10-C11-N12 178°; C11-N12-O13-H27 -180°, 1.46